# Calculated deprotonation enthalpies (isolated molecules, 298.15 K, from a machine-learned potential, ±0.5 kcal/mol)

## C=NOC(=O)CC(=O)OC

ion formed	atom	deprotonation enthalpy (kcal/mol)
C=NOC(=O)[CH-]C(=O)OC	C	344.1

## C=NOC(=O)CC(C)=O

ion formed	atom	deprotonation enthalpy (kcal/mol)
C=NOC(=O)[CH-]C(C)=O	C	338.7
C=NOC(=O)CC([CH2-])=O	C	360.3

## C=NOC(=O)CC(N)=O

ion formed	atom	deprotonation enthalpy (kcal/mol)
C=NOC(=O)[CH-]C(N)=O	C	340.8
C=NOC(=O)CC([NH-])=O	N	353.7

## C=NOC(=O)CC1CO1

ion formed	atom	deprotonation enthalpy (kcal/mol)
C=NOC(=O)[CH-]C1CO1	C	355.8

## C=NOC(=O)CCC

ion formed	atom	deprotonation enthalpy (kcal/mol)
C=NOC(=O)[CH-]CC	C	366.2

## C=NOC(=O)CCC#N

ion formed	atom	deprotonation enthalpy (kcal/mol)
C=NOC(=O)[CH-]CC#N	C	353.5
C=NOC(=O)C[CH-]C#N	C	364.6

## C=NOC(=O)CCCO

ion formed	atom	deprotonation enthalpy (kcal/mol)
C=NOC(=O)[CH-]CCO	C	356.1
C=NOC(=O)CCC[O-]	O	369.8

## C=NOC(=O)CCN

ion formed	atom	deprotonation enthalpy (kcal/mol)
C=NOC(=O)[CH-]CN	C	363.1
C=NOC(=O)CC[NH-]	N	389.3